**Calculated reaction enthalpies from bond strengths (gas phase, 298.15 K, bond dissociation enthalpies in kcal/mol, machine-learned potential, ±0.6 kcal/mol)**

CC(=O)OCC=CC(=O)CF + hydrogen sulfide (S) → O=C(C=CS)CF + methyl acetate (COC(C)=O); broken C-C in CC(=O)OCC=CC(=O)CF 101.5, S-H in hydrogen sulfide (S) 90.9; formed C-S in O=C(C=CS)CF 91.5, C-H in methyl acetate (COC(C)=O) 99.4; ΔH 192.4 - 190.9 = 1.5 kcal/mol

CC(=O)OCC=CC(=O)CN(C)C + hydrogen sulfide (S) → CC(=O)OS + CC=CC(=O)CN(C)C; broken O-C in CC(=O)OCC=CC(=O)CN(C)C 70.0, S-H in hydrogen sulfide (S) 90.9; formed O-S in CC(=O)OS 61.0, C-H in CC=CC(=O)CN(C)C 84.3; ΔH 160.9 - 145.3 = 15.6 kcal/mol